**Bond lengths and angles, computed (gas phase, atoms numbered as in the SMILES, hydrogens last)**

**COc1ccc(/C=C\C=C\N(C)C)cc1**

bond     length (Å)
C1-O2    1.413
O2-C3    1.361
C3:C4    1.396
C4:C5    1.383
C5:C6    1.403
C6-C7    1.469
C7=C8    1.349
C8-C9    1.447
C9=C10   1.351
C10-N11  1.378
N11-C12  1.449
N11-C13  1.444
C6:C14   1.394
C14:C15  1.393
C15:C3   1.391
C1-H16   1.085
C1-H17   1.091
C1-H18   1.091
C4-H19   1.081
C5-H20   1.081
C7-H21   1.084
C8-H22   1.085
C9-H23   1.080
C10-H24  1.085
C12-H25  1.088
C12-H26  1.088
C12-H27  1.097
C13-H28  1.098
C13-H29  1.088
C13-H30  1.088
C14-H31  1.082
C15-H32  1.079

angle        value (degrees)
C1-O2-C3     116.8
O2-C3-C4     115.9
O2-C3-C15    124.6
C4-C3-C15    119.6
C3-C4-C5     120.2
C4-C5-C6     121.4
C5-C6-C7     122.7
C5-C6-C14    117.4
C7-C6-C14    119.9
C6-C7-C8     127.0
C7-C8-C9     127.3
C8-C9-C10    121.1
C9-C10-N11   126.9
C10-N11-C12  115.9

**CC(=O)Nc1cnnc(F)c1OC[C@@H](C(C)(C)C#N)[C@@](N)(O)NO**

bond     length (Å)
C1-C2    1.500
C2=O3    1.225
C2-N4    1.367
N4-C5    1.388
C5:C6    1.406
C6:N7    1.324
N7:N8    1.337
N8:C9    1.306
C9-F10   1.327
C9:C11   1.395
C11-O12  1.356
O12-C13  1.439
C13-C14  1.527
C14-C15  1.562
C15-C16  1.541
C15-C17  1.536
C15-C18  1.472
C18#N19  1.157
C14-C20  1.559
C20-N21  1.440
C20-O22  1.401
C20-N23  1.482
N23-O24  1.433
C11:C5   1.386
C1-H25   1.088
C1-H26   1.089
C1-H27   1.084
N4-H28   1.034
C6-H29   1.079
C13-H30  1.094
C13-H31  1.087
C14-H32  1.092
C16-H33  1.087
C16-H34  1.090
C16-H35  1.088
C17-H36  1.089
C17-H37  1.090
C17-H38  1.082
N21-H39  1.011
N21-H40  1.013
O22-H41  0.965
N23-H42  1.019
O24-H43  0.978

angle       value (degrees)
C1-C2-O3    121.3
C1-C2-N4    120.0
O3-C2-N4    118.7
C2-N4-C5    131.0
N4-C5-C6    126.6
N4-C5-C11   117.3
C6-C5-C11   116.0
C5-C6-N7    123.8
C6-N7-N8    119.9
N7-N8-C9    118.4
N8-C9-F10   116.4
N8-C9-C11   125.7
F10-C9-C11  117.9
C9-C11-O12  123.4

**O=C1OC[C@@H](c2ccncc2)[C@@H]1OC(F)(F)F**

bond     length (Å)
O1=C2    1.190
C2-O3    1.353
O3-C4    1.438
C4-C5    1.530
C5-C6    1.500
C6:C7    1.389
C7:C8    1.391
C8:N9    1.333
N9:C10   1.336
C10:C11  1.388
C5-C12   1.518
C12-O13  1.416
O13-C14  1.346
C14-F15  1.315
C14-F16  1.339
C14-F17  1.331
C12-C2   1.529
C11:C6   1.393
C4-H18   1.090
C4-H19   1.085
C5-H20   1.092
C7-H21   1.081
C8-H22   1.082
C10-H23  1.082
C11-H24  1.082
C12-H25  1.092

angle      value (degrees)
O1-C2-O3   124.0
O1-C2-C12  127.6
O3-C2-C12  108.4
C2-O3-C4   110.5
O3-C4-C5   105.7
C4-C5-C6   114.8
C4-C5-C12  100.3
C6-C5-C12  115.8
C5-C6-C7   120.9
C5-C6-C11  121.8
C7-C6-C11  117.3
C6-C7-C8   119.2
C7-C8-N9   123.8
C8-N9-C10  116.7